Calculated deprotonation enthalpies of CC(C)CC(O)CC=O (gas phase, 298.15 K, machine-learned potential, ±2 kJ/mol)

ion formed	atom	deprotonation enthalpy (kJ/mol)
CC(C)CC(O)[CH-]C=O	C	1481
CC(C)CC([O-])CC=O	O	1527